# Computed effects of one substituent (isolated molecules, 298.15 K, ±0.5 kcal/mol)

## Bond dissociation enthalpy

substituent: molecule, product, bond dissociation enthalpy (kcal/mol)
amino: C#CCC(=O)CN, C#CCC(=O)[CH]N + [H], 74.8
dimethylamino: C#CCC(=O)CN(C)C, C#CCC(=O)[CH]N(C)C + [H], 76.5
hydroxy: C#CCC(=O)CO, C#CCC(=O)[CH]O + [H], 80.0
mercapto: C#CCC(=O)CS, C#CCC(=O)[CH]S + [H], 80.9
methylthio: C#CCC(=O)CSC, C#CCC(=O)[CH]SC + [H], 83.6
ethynyl: C#CCC(=O)CC#C, C#C[CH]C(=O)CC#C + [H], 84.8
cyclopropyl: C#CCC(=O)CC1CC1, C#CCC(=O)[CH]C1CC1 + [H], 87.3
chloro: C#CCC(=O)CCl, C#CCC(=O)[CH]Cl + [H], 90.1
formyl: C#CCC(=O)CC=O, C#CCC(=O)[CH]C=O + [H], 90.4
methyl: C#CCC(=O)CC, C#CCC(=O)[CH]C + [H], 90.8
fluoro: C#CCC(=O)CF, C#CCC(=O)[CH]F + [H], 90.8
carbamoyl: C#CCC(=O)CC(N)=O, C#CCC(=O)[CH]C(N)=O + [H], 91.0
isopropyl: C#CCC(=O)CC(C)C, C#CCC(=O)[CH]C(C)C + [H], 91.6
bromo: C#CCC(=O)CBr, C#CCC(=O)[CH]Br + [H], 92.3
acetyl: C#CCC(=O)CC(C)=O, C#CCC(=O)[CH]C(C)=O + [H], 92.4
hydroxymethyl: C#CCC(=O)CCO, C#CCC(=O)[CH]CO + [H], 93.3
methoxycarbonyl: C#CCC(=O)CC(=O)OC, C#CCC(=O)[CH]C(=O)OC + [H], 94.0
nitro: C#CCC(=O)C[N+](=O)[O-], C#CCC(=O)[CH][N+](=O)[O-] + [H], 95.9
H: C#CCC(C)=O ((2-oxopropyl)acetylene), C#CCC([CH2])=O + [H], 95.9
methylsulfonyl: C#CCC(=O)CS(C)(=O)=O, C#CCC(=O)[CH]S(C)(=O)=O + [H], 100.4

cyanomethyl: N#CCCC(=O)C(O)Oc1ccccc1, N#CCCC(=O)[C](O)Oc1ccccc1 + [H], 79.8
carboxy: O=C(O)CC(=O)C(O)Oc1ccccc1, O=C(O)CC(=O)[C](O)Oc1ccccc1 + [H], 80.2
hydroxy: O=C(CO)C(O)Oc1ccccc1, O=C(CO)[C](O)Oc1ccccc1 + [H], 81.1
vinyl: C=CCC(=O)C(O)Oc1ccccc1, C=CCC(=O)[C](O)Oc1ccccc1 + [H], 81.6
fluoro: O=C(CF)C(O)Oc1ccccc1, O=C(CF)[C](O)Oc1ccccc1 + [H], 81.9
H: CC(=O)C(O)Oc1ccccc1, CC(=O)[C](O)Oc1ccccc1 + [H], 82.1
2-furyl: O=C(Cc1ccco1)C(O)Oc1ccccc1, O=C(Cc1ccco1)[C](O)Oc1ccccc1 + [H], 83.5

## Deprotonation enthalpy

substituent: molecule, product, deprotonation enthalpy (kcal/mol)
methylsulfonyl: COC(=O)CNC(=O)NCS(C)(=O)=O, COC(=O)C[N-]C(=O)NCS(C)(=O)=O, 340.4
carbamoyl: COC(=O)CNC(=O)NCC(N)=O, COC(=O)C[N-]C(=O)NCC(N)=O, 345.6
chloro: COC(=O)CNC(=O)NCCl, COC(=O)C[N-]C(=O)NCCl, 346.6
mercapto: COC(=O)CNC(=O)NCS, COC(=O)C[N-]C(=O)NCS, 348.1
formyl: COC(=O)CNC(=O)NCC=O, COC(=O)C[N-]C(=O)NCC=O, 349.2
methylthio: COC(=O)CNC(=O)NCSC, COC(=O)C[N-]C(=O)NCSC, 350.4
acetyl: COC(=O)CNC(=O)NCC(C)=O, COC(=O)C[N-]C(=O)NCC(C)=O, 350.5
fluoro: COC(=O)CNC(=O)NCF, COC(=O)C[N-]C(=O)NCF, 350.6
acetoxy: COC(=O)CNC(=O)NCOC(C)=O, COC(=O)C[N-]C(=O)NCOC(C)=O, 351.0
hydroxy: COC(=O)CNC(=O)NCO, COC(=O)C[N-]C(=O)NCO, 351.4
phenyl: COC(=O)CNC(=O)NCc1ccccc1, COC(=O)C[N-]C(=O)NCc1ccccc1, 352.4
vinyl: C=CCNC(=O)NCC(=O)OC, C=CCNC(=O)[N-]CC(=O)OC, 353.6
isopropyl: COC(=O)CNC(=O)NCC(C)C, COC(=O)C[N-]C(=O)NCC(C)C, 354.6
aminomethyl: COC(=O)CNC(=O)NCCN, COC(=O)C[N-]C(=O)NCCN, 354.7
methoxycarbonyl: COC(=O)CNC(=O)NCC(=O)OC, COC(=O)C[N-]C(=O)NCC(=O)OC, 355.1
tert-butyl: COC(=O)CNC(=O)NCC(C)(C)C, COC(=O)C[N-]C(=O)NCC(C)(C)C, 355.5
cyclopropyl: COC(=O)CNC(=O)NCC1CC1, COC(=O)C[N-]C(=O)NCC1CC1, 356.1
ethyl: CCCNC(=O)NCC(=O)OC, CCCNC(=O)[N-]CC(=O)OC, 356.7
H: CNC(=O)NCC(=O)OC, CNC(=O)[N-]CC(=O)OC, 357.1
dimethylamino: COC(=O)CNC(=O)NCN(C)C, COC(=O)C[N-]C(=O)NCN(C)C, 357.9